A distorted molecule: calculated positions (Å) and forces (eV/Å, ±0.009); atoms in the order of the SMILES, hydrogens last

## CC(C)(C)c1ccc(CCO)s1

Energy above the relaxed shape: 0.150 eV

atom  x (Å)   y (Å)   z (Å)   Fx (eV/Å)  Fy (eV/Å)  Fz (eV/Å)
C1    -2.312  0.499   1.863   0.023      0.000      -0.007
C2    -1.523  1.206   0.755   -0.074     -0.050     0.087
C3    -0.650  2.300   1.376   -1.789     -1.657     2.499
C4    -2.506  1.848   -0.222  0.003      -0.003     0.016
C5    -0.655  0.207   0.028   -0.007     0.014      -0.019
C6    -0.667  -0.155  -1.291  -0.016     0.012      0.021
C7    0.297   -1.155  -1.611  0.022      -0.022     -0.045
C8    1.037   -1.555  -0.535  -0.003     -0.010     0.000
C9    2.180   -2.520  -0.504  0.006      -0.003     -0.002
C10   3.524   -1.809  -0.639  -0.009     -0.009     -0.021
O11   3.631   -1.108  -1.862  -0.006     0.006      0.004
S12   0.554   -0.693  0.877   0.009      -0.005     -0.005
H13   -1.642  0.049   2.596   -0.012     0.012      -0.009
H14   -2.952  1.216   2.380   0.010      -0.007     -0.002
H15   -2.938  -0.289  1.447   -0.018     -0.016     -0.005
H16   0.062   1.881   2.087   -0.053     -0.033     0.052
H17   -1.273  3.023   1.904   -0.031     -0.044     0.047
H18   -0.132  2.785   0.667   1.919      1.789      -2.647
H19   -1.983  2.380   -1.016  0.000      0.008      -0.016
H20   -3.157  1.100   -0.676  0.007      0.008      0.005
H21   -3.132  2.563   0.312   0.009      -0.005     -0.009
H22   -1.345  0.272   -2.013  0.005      -0.002     0.003
H23   0.430   -1.575  -2.599  -0.005     0.011      0.030
H24   2.171   -3.096  0.423   0.005      -0.003     0.012
H25   2.068   -3.221  -1.331  0.002      0.006      -0.006
H26   4.331   -2.539  -0.638  -0.001     0.006      0.005
H27   3.671   -1.134  0.210   -0.003     0.003      0.008
H28   2.870   -0.522  -1.924  0.009      -0.003     0.005